**Computed enthalpies of isomers (gas phase, 298.15 K)**

C7H8S2 (±0.008 eV):

isomer: ΔH relative to the lowest isomer listed (eV)
C#C/C=C/S[C@@H](S)C=C: 0.030
C#C/C=C\S[C@@H](S)C=C: 0.000

C15H15N7O2 (±0.04 eV):

CCc1cc2cncnc2c(/C=N/c2cn(C(N)=O)nn2)c1OC: 0.000
NC(=O)NN[C@@H](C(=O)C1CC1)c1cncc2cc3nn[nH]c3cc12: 0.593